## Conformers (computed, isolated molecules, atoms numbered as in the SMILES, hydrogens last, from a machine-learned potential, ±0.1 kcal/mol)

### CC[C@@H](COC(C)=O)N=O

conformer: shape | energy above the lowest (kcal/mol)
- 1: C1-C2-C3-C4 177°; C2-C3-C4-O5 -178°; C3-C4-O5-C6 -179°; C4-O5-C6-C7 179°; C2-C3-N9-O10 111° | 0.00
- 2: C1-C2-C3-C4 69°; C2-C3-C4-O5 63°; C3-C4-O5-C6 -106°; C4-O5-C6-C7 177°; C2-C3-N9-O10 -4° | 0.59
- 3: C1-C2-C3-C4 69°; C2-C3-C4-O5 -178°; C3-C4-O5-C6 -179°; C4-O5-C6-C7 179°; C2-C3-N9-O10 104° | 0.62
- 4: C1-C2-C3-C4 -52°; C2-C3-C4-O5 -174°; C3-C4-O5-C6 81°; C4-O5-C6-C7 -178°; C2-C3-N9-O10 122° | 0.94
- 5: C1-C2-C3-C4 175°; C2-C3-C4-O5 -59°; C3-C4-O5-C6 -81°; C4-O5-C6-C7 -179°; C2-C3-N9-O10 107° | 1.24

### CC[C@@H](C[SiH3])N=O

- 1: C1-C2-C3-C4 -179°; C2-C3-C4-Si5 -67°; C2-C3-N6-O7 129° | 0.00
- 2: C1-C2-C3-C4 178°; C2-C3-C4-Si5 -174°; C2-C3-N6-O7 121° | 0.75
- 3: C1-C2-C3-C4 -51°; C2-C3-C4-Si5 -61°; C2-C3-N6-O7 131° | 0.77
- 4: C1-C2-C3-C4 177°; C2-C3-C4-Si5 76°; C2-C3-N6-O7 119° | 0.82
- 5: C1-C2-C3-C4 69°; C2-C3-C4-Si5 -175°; C2-C3-N6-O7 118° | 1.32

### CC[C@@H](Cc1ccc(C)cc1)N=O

- 1: C1-C2-C3-C4 176°; C2-C3-C4-C5 -67°; C3-C4-C5-C6 105°; C2-C3-N12-O13 125° | 0.00
- 2: C1-C2-C3-C4 178°; C2-C3-C4-C5 -176°; C3-C4-C5-C6 83°; C2-C3-N12-O13 117° | 0.23
- 3: C1-C2-C3-C4 70°; C2-C3-C4-C5 -176°; C3-C4-C5-C6 87°; C2-C3-N12-O13 112° | 0.85
- 4: C1-C2-C3-C4 65°; C2-C3-C4-C5 54°; C3-C4-C5-C6 76°; C2-C3-N12-O13 -1° | 0.91
- 5: C1-C2-C3-C4 -54°; C2-C3-C4-C5 -58°; C3-C4-C5-C6 116°; C2-C3-N12-O13 137° | 1.09

### CC[C@@H](N=O)C(F)(F)F

- 1: C1-C2-C3-N4 71°; C2-C3-N4-O5 -102°; C2-C3-C6-F7 -54° | 0.00
- 2: C1-C2-C3-N4 -180°; C2-C3-N4-O5 -91°; C2-C3-C6-F7 74° | 0.85
- 3: C1-C2-C3-N4 76°; C2-C3-N4-O5 2°; C2-C3-C6-F7 58° | 1.22
- 4: C1-C2-C3-N4 -59°; C2-C3-N4-O5 -80°; C2-C3-C6-F7 174° | 1.61
- 5: C1-C2-C3-N4 -66°; C2-C3-N4-O5 127°; C2-C3-C6-F7 55° | 2.64

### CC[C@@H](N=O)C(N)=O

- 1: C1-C2-C3-N4 70°; C2-C3-N4-O5 -101°; C2-C3-C6-N7 -101°; C3-C6-N7-H15 179° | 0.00
- 2: C1-C2-C3-N4 -179°; C2-C3-N4-O5 -98°; C2-C3-C6-N7 -86°; C3-C6-N7-H15 -176° | 0.26
- 3: C1-C2-C3-N4 -63°; C2-C3-N4-O5 -90°; C2-C3-C6-N7 -112°; C3-C6-N7-H15 179° | 0.46
- 4: C1-C2-C3-N4 161°; C2-C3-N4-O5 1°; C2-C3-C6-N7 -173°; C3-C6-N7-H15 173° | 1.21
- 5: C1-C2-C3-N4 66°; C2-C3-N4-O5 -156°; C2-C3-C6-N7 173°; C3-C6-N7-H15 12° | 1.48

### CC[C@@H](N=O)C1CC1

- 1: C1-C2-C3-N4 66°; C2-C3-N4-O5 -126°; C2-C3-C6-C7 92° | 0.00
- 2: C1-C2-C3-N4 179°; C2-C3-N4-O5 -122°; C2-C3-C6-C7 166° | 0.38
- 3: C1-C2-C3-N4 -69°; C2-C3-N4-O5 120°; C2-C3-C6-C7 81° | 1.28
- 4: C1-C2-C3-N4 66°; C2-C3-N4-O5 22°; C2-C3-C6-C7 88° | 1.35
- 5: C1-C2-C3-N4 70°; C2-C3-N4-O5 -124°; C2-C3-C6-C7 44° | 1.93